## Tautomers (computed, gas phase, 298.15 K, from a machine-learned potential, ±0.016 eV)

tautomer A: tautomer B; ΔH (A to B) (eV); ΔG (A to B) (eV)
CC(=O)C(O)C#N: CC(O)=C(O)C#N; 0.138; 0.154
CC(=O)C(O)C#N: C=C(O)C(O)C#N; 0.574; 0.609
CC(=O)C(O)C#N: CC(O)C(=O)C#N; 0.197; 0.207
CC(=O)C(O)C(=O)O: C=C(O)C(=O)C(O)O; 1.064; 1.068
CC(=O)C(O)C(=O)O: C=C(O)C(O)C(=O)O; 0.610; 0.646
CC(=O)C(O)C(=O)O: CC(=O)C(O)=C(O)O; 0.505; 0.523
CC(=O)C(O)C(=O)O: CC(=O)C(=O)C(O)O; 0.886; 0.839
CC(=O)C(O)C(C)(C)C: C=C(O)C(O)C(C)(C)C; 0.514; 0.526
CC(=O)C(O)C(C)(C)C: CC(O)C(=O)C(C)(C)C; 0.043; 0.043
CC(=O)C(O)C(C)(C)C: CC(O)=C(O)C(C)(C)C; 0.593; 0.580
CC(=O)C(O)C(C)C: CC(C)C(=O)C(C)O; 0.056; 0.053
CC(=O)C(O)C(C)C: C=C(O)C(O)C(C)C; 0.616; 0.630
CC(=O)C(O)C(C)C: CC(O)=C(O)C(C)C; 0.648; 0.606
CC(=O)C(O)C(C)C: CC(C)=C(O)C(C)O; 0.533; 0.512
CC(=O)C(O)C1CC1: C=C(O)C(O)C1CC1; 0.607; 0.615
CC(=O)C(O)C1CC1: CC(O)C(=O)C1CC1; -0.104; -0.101
CC(=O)C(O)C1CC1: CC(O)C(O)=C1CC1; 0.985; 0.976
CC(=O)C(O)C1CC1: CC(O)=C(O)C1CC1; 0.419; 0.424
CC(=O)C(O)C1CCC1: CC(O)=C(O)C1CCC1; 0.460; 0.454
CC(=O)C(O)C1CCC1: CC(O)C(O)=C1CCC1; 0.617; 0.600
CC(=O)C(O)C1CCC1: CC(O)C(=O)C1CCC1; 0.036; 0.040
CC(=O)C(O)C1CCC1: C=C(O)C(O)C1CCC1; 0.606; 0.624
CC(=O)C(O)C1CO1: CC(O)C(=O)C1CO1; 0.101; 0.121
CC(=O)C(O)C1CO1: CC(O)C(O)=C1CO1; 1.044; 1.040
CC(=O)C(O)C1CO1: C=C(O)C(O)C1CO1; 0.511; 0.555
CC(=O)C(O)C1CO1: CC(O)=C(O)C1CO1; 0.311; 0.336
CC(=O)C(O)CN: CC(O)C(=O)CN; 0.112; 0.074
CC(=O)C(O)CN: CC(O)C(O)C=N; 0.370; 0.382
CC(=O)C(O)CN: CC(O)C(O)=CN; 0.431; 0.417
CC(=O)C(O)CN: CC(O)=C(O)CN; 0.389; 0.386
CC(=O)C(O)F: CC(O)=C(O)F; 0.688; 0.697
CC(=O)C(O)F: CC(O)C(=O)F; -0.302; -0.302
CC(=O)C(O)F: C=C(O)C(O)F; 0.524; 0.546
CC(=O)C(O)S(C)=O: C=C(O)C(O)S(C)=O; 0.421; 0.465
CC(=O)C(O)S(C)=O: CC(O)=C(O)S(C)=O; 0.458; 0.456
CC(=O)C(O)S(C)=O: CC(O)C(=O)S(C)=O; 0.155; 0.165
CC(=O)C(O)[N+](=O)[O-]: CC(O)=C(O)[N+](=O)[O-]; 0.135; 0.176
CC(=O)C(O)[N+](=O)[O-]: C=C(O)C(O)=[N+]([O-])O; 0.829; 0.837
CC(=O)C(O)[N+](=O)[O-]: CC(O)C(=O)[N+](=O)[O-]; 0.259; 0.273
CC(=O)C(O)[N+](=O)[O-]: C=C(O)C(O)[N+](=O)[O-]; 0.501; 0.530
CC(=O)NC(O)C(C)=O: C=C(O)NC(O)=C(C)O; 1.519; 1.555
CC(=O)NC(O)C(C)=O: CC(=O)C(O)N=C(C)O; 0.476; 0.502
CC(=O)NC(O)C(C)=O: C=C(O)NC(O)C(C)=O; 1.136; 1.180
CC(=O)NC(O)C(C)=O: CC(=O)N=C(O)C(C)O; 0.118; 0.165